Calculated positions (Å), a relaxed molecule. Atoms in no particular order

{"atoms": ["C", "C", "C", "H", "H", "Cl", "H", "H", "C", "H", "H", "O", "H", "C", "H", "N", "H", "H"],
 "positions": [[0.787, 0.815, -0.26], [-0.186, 0.5, 0.866], [-1.351, -0.389, 0.458], [-0.587, 1.423, 1.287], [0.337, -0.03, 1.665], [-2.423, 0.465, -0.707], [2.632, 1.908, -0.581], [-0.813, -2.988, -1.635], [1.943, 1.675, 0.23], [2.504, 1.165, 1.012], [1.578, 2.618, 0.64], [-0.187, -2.42, 0.712], [1.176, -0.119, -0.672], [-0.845, -1.736, -0.05], [0.26, 1.324, -1.068], [-1.133, -2.093, -1.316], [-1.71, -1.518, -1.9], [-1.981, -0.601, 1.318]]}

Bonds of each atom but hydrogen, with their lengths:
C1: C2 1.521, C9 1.522, H13 1.092, H15 1.091
C2: C1 1.521, C3 1.521, H4 1.091, H5 1.092
C3: C2 1.521, Cl6 1.799, C14 1.526, H18 1.087
Cl6: C3 1.799
C9: C1 1.522, H7 1.089, H10 1.089, H11 1.091
O12: C14 1.217
C14: C3 1.526, O12 1.217, N16 1.347
N16: H8 1.003, C14 1.347, H17 1.002

Double bond: O12=C14

C3 [C@@H]: H18, Cl6, C14 clockwise seen from C2

SMILES: CCC[C@@H](Cl)C(N)=O

Atoms in the order of the SMILES: C9, C1, C2, C3, Cl6, C14, N16, O12